# Bonds broken and formed (calculated, gas phase, 298.15 K, bond dissociation enthalpies in kJ/mol, ±2 kJ/mol)

O=CC1CCC(=O)C(C2CC2)C1 + F -> O=CC1CCC(=O)C(F)C1 + C1CC1: ΔH 62.0 kJ/mol
  broken: C-C in O=CC1CCC(=O)C(C2CC2)C1 378.4, F-H in F 570.3
  formed: C-F in O=CC1CCC(=O)C(F)C1 432.0, C-H in C1CC1 454.7

O=CC1CCC(=O)C(C=O)C1 + O -> O=CC1CCC(=O)C(C(=O)O)C1 + [H][H]: ΔH -22.3 kJ/mol
  broken: C-H in O=CC1CCC(=O)C(C=O)C1 380.1, O-H in O 496.4
  formed: C-O in O=CC1CCC(=O)C(C(=O)O)C1 463.4, H-H in [H][H] 435.4

O=CC1CCC(=O)C(O)C1 + S -> O=CS + O=C1CCCCC1O: ΔH -0.2 kJ/mol
  broken: C-C in O=CC1CCC(=O)C(O)C1 344.4, S-H in S 380.5
  formed: C-S in O=CS 309.2, C-H in O=C1CCCCC1O 415.9

O=CC1CCC(=O)C(c2ccccc2)C1 + OO -> Oc1ccccc1 + O=CC1CCC(=O)C(O)C1: ΔH -243.9 kJ/mol
  broken: C-C in O=CC1CCC(=O)C(c2ccccc2)C1 390.3, O-O in OO 209.5
  formed: C-O in Oc1ccccc1 465.9, C-O in O=CC1CCC(=O)C(O)C1 377.8

O=CC1CCC(=O)CC1 + [H][H] -> C=O + O=C1CCCCC1: ΔH -4.5 kJ/mol
  broken: C-C in O=CC1CCC(=O)CC1 344.8, H-H in [H][H] 435.4
  formed: C-H in C=O 368.5, C-H in O=C1CCCCC1 416.2